Computed conformers (isolated molecules, atoms numbered as in the SMILES, hydrogens last, ±0.4 kJ/mol):

**NC(=O)COC(=O)CF**

| conformer | shape | ΔE (kJ/mol) |
| --- | --- | --- |
| 1 | H10-N1-C2-O3 0°; N1-C2-C4-O5 0°; C2-C4-O5-C6 -179°; C4-O5-C6-O7 0°; O5-C6-C8-F9 1° | 0.0 |
| 2 | H10-N1-C2-O3 1°; N1-C2-C4-O5 -2°; C2-C4-O5-C6 177°; C4-O5-C6-O7 0°; O5-C6-C8-F9 179° | 5.0 |
| 3 | H10-N1-C2-O3 -1°; N1-C2-C4-O5 -8°; C2-C4-O5-C6 -91°; C4-O5-C6-O7 4°; O5-C6-C8-F9 -174° | 7.7 |
| 4 | H10-N1-C2-O3 161°; N1-C2-C4-O5 164°; C2-C4-O5-C6 -68°; C4-O5-C6-O7 -5°; O5-C6-C8-F9 15° | 9.6 |

**CC#Cc1cccc(C(C)C)c1**

| conformer | shape | ΔE (kJ/mol) |
| --- | --- | --- |
| 1 | C7-C8-C9-C10 118° | 0.0 |
| 2 | C7-C8-C9-C10 -62° | 0.1 |

**O/N=C/[C@H]1CCC[C@H]1S**

| conformer | shape | ΔE (kJ/mol) |
| --- | --- | --- |
| 1 | H10-O1-N2-C3 179°; N2-C3-C4-C5 126°; C7-C8-S9-H20 -179° | 0.0 |
| 2 | H10-O1-N2-C3 -178°; N2-C3-C4-C5 -6°; C7-C8-S9-H20 50° | 1.4 |
| 3 | H10-O1-N2-C3 -180°; N2-C3-C4-C5 120°; C7-C8-S9-H20 48° | 1.7 |
| 4 | H10-O1-N2-C3 -180°; N2-C3-C4-C5 0°; C7-C8-S9-H20 -173° | 3.1 |
| 5 | H10-O1-N2-C3 179°; N2-C3-C4-C5 10°; C7-C8-S9-H20 64° | 4.2 |